**Computed bonds broken and formed (gas phase, 298.15 K, bond dissociation enthalpies in kcal/mol, ±0.6 kcal/mol)**

CC(=O)CC(O)C(O)c1ccncc1 + C (methane) → CC(O)c1ccncc1 + CC(=O)CCO; broken C-C in CC(=O)CC(O)C(O)c1ccncc1 74.3, C-H in C (methane) 104.7; formed C-C in CC(O)c1ccncc1 75.3, C-H in CC(=O)CCO 94.6; ΔH 179.0 - 169.9 = 9.1 kcal/mol

CC(=O)CCC(O)C(C)O + C (methane) → CC(C)O (2-propanol) + CC(=O)CCCO; broken C-C in CC(=O)CCC(O)C(C)O 83.4, C-H in C (methane) 104.7; formed C-C in CC(C)O (2-propanol) 86.8, C-H in CC(=O)CCCO 92.8; ΔH 188.1 - 179.6 = 8.5 kcal/mol